# Electron affinities of radicals, calculated (gas phase, 298.15 K, machine-learned potential, ±0.6 kcal/mol)

radical: anion, electron affinity (kcal/mol)
FN1CC[N]CC1: FN1CC[N-]CC1, 28.3
C=CC(NC=C[CH]C#N)NC(C)=O: C=CC(NC=C[CH-]C#N)NC(C)=O, 41.0
COc1ccc(C(C)=N[O])cc1: COc1ccc(C(C)=N[O-])cc1, 41.4
[CH2]C(=O)NCOC(=O)c1ccccc1: [CH2-]C(=O)NCOC(=O)c1ccccc1, 43.7
[CH2]S(=O)CCOC(C)=O: [CH2-]S(=O)CCOC(C)=O, 44.5
C=CC([N]C=CCC#N)NC(C)=O: C=CC([N-]C=CCC#N)NC(C)=O, 50.2
[CH2]C(=O)NC(C=C)NC=CCC#N: C=CC(NC=CCC#N)NC([CH2-])=O, 51.3
[CH2]C(=O)OCCS(C)=O: [CH2-]C(=O)OCCS(C)=O, 51.9
COC(=O)[CH]C=NCC(F)(F)F: COC(=O)[CH-]C=NCC(F)(F)F, 63.1
CC(=O)[N]COC(=O)c1ccccc1: CC(=O)[N-]COC(=O)c1ccccc1, 72.1
C=CC([N]C(C)=O)NC=CCC#N: C=CC([N-]C(C)=O)NC=CCC#N, 79.3